## Enthalpies of isomers (computed, isolated molecules, 298.15 K, ±0.2 kcal/mol)

### C7H10F3NO2

| isomer | enthalpy above the lowest of these (kcal/mol) |
| --- | --- |
| CO/C(CC(F)(F)F)=N\CC(C)=O | 4.3 |
| CO/C(CC(F)(F)F)=N/CC(C)=O | 0.0 |

### C7H7NO4

| isomer | enthalpy above the lowest of these (kcal/mol) |
| --- | --- |
| COC(=O)[C@@H]1C[C@H](C#N)C(=O)O1 | 0.5 |
| COC(=O)[C@@H]1C[C@@H](C#N)C(=O)O1 | 0.0 |

### C7H11FS

| isomer | enthalpy above the lowest of these (kcal/mol) |
| --- | --- |
| C=C[C@@H](CF)S/C=C/C | 0.2 |
| C=C[C@@H](CF)S/C=C\C | 0.0 |